Electron affinities of radicals, calculated (gas phase, 298.15 K, from a machine-learned potential, ±0.5 kcal/mol):

radical: anion | electron affinity (kcal/mol)
- CC(C)(C)c1ccc(C#N)cc1C[NH]: CC(C)(C)c1ccc(C#N)cc1C[NH-] | 35.4
- CC(C)(C)[C]1CC(Cc2ccccc2)CCC1=O: CC(C)(C)[C-]1CC(Cc2ccccc2)CCC1=O | 39.6
- [CH2]C(=O)NCC(C)(C)C(F)(F)F: [CH2-]C(=O)NCC(C)(C)C(F)(F)F | 41.1
- CC(C)(C)C1CC(Cc2ccccc2)C[CH]C1=O: CC(C)(C)C1CC(Cc2ccccc2)C[CH-]C1=O | 41.6
- CS(=O)(=O)[C]1CCC(O)C1: CS(=O)(=O)[C-]1CCC(O)C1 | 44.4
- C#CC1COC(=O)[C]1S: C#CC1COC(=O)[C-]1S | 47.5
- C[CH]C(=O)c1cccc(C(=O)O)c1: C[CH-]C(=O)c1cccc(C(=O)O)c1 | 48.5
- [CH2]S(=O)(=O)C1CCC(O)C1: [CH2-]S(=O)(=O)C1CCC(O)C1 | 58.8
- [CH2]C(=O)Nc1cnc2noc(SC)c2n1: [CH2-]C(=O)Nc1cnc2noc(SC)c2n1 | 62.1
- CS(=O)(=O)C1CCC([O])C1: CS(=O)(=O)C1CCC([O-])C1 | 63.4
- N#C[CH]C=CC=O: N#C[CH-]C=CC=O | 64.1
- C#CC1COC(=O)C1[S]: C#CC1COC(=O)C1[S-] | 67.5
- CC(=O)[N]CC(C)(C)C(F)(F)F: CC(=O)[N-]CC(C)(C)C(F)(F)F | 68.9
- CSc1onc2ncc([N]C(C)=O)nc12: CSc1onc2ncc([N-]C(C)=O)nc12 | 75.8
- [C]#CC1COC(=O)C1S: [C-]#CC1COC(=O)C1S | 88.1
- CCC(=O)c1cccc(C([O])=O)c1: CCC(=O)c1cccc(C(=O)[O-])c1 | 89.4